Reaction energies (calculated, isolated molecules, 298.15 K, ±0.9 kcal/mol)

reaction: ΔH (kcal/mol)
Oc1cc2ccc(-c3ccccc3)cc2o1 + nitric acid, O[N+](=O)[O-] → O=[N+]([O-])c1cc2cc(O)oc2cc1-c1ccccc1 + water, O: -26.1
CC(=O)NC1CN(C2CC2)CCO1 + hydrogen, [H][H] → CC(=O)NC1CN(C(C)C)CCO1: -35.0